**Conformers (computed, gas phase, atoms numbered as in the SMILES, hydrogens last, ±0.1 kcal/mol)**

CO/C(Cc1ccco1)=N/CC(C)=O

{"conformer": "1", "shape": "C1-O2-C3-C4 178°; O2-C3-C4-C5 -108°; C3-C4-C5-C6 -111°; C3-N10-C11-C12 -99°; N10-C11-C12-C13 -6°", "delta_e_kcal_per_mol": 0.00}
{"conformer": "2", "shape": "C1-O2-C3-C4 -177°; O2-C3-C4-C5 84°; C3-C4-C5-C6 -104°; C3-N10-C11-C12 -78°; N10-C11-C12-C13 -159°", "delta_e_kcal_per_mol": 0.69}
{"conformer": "3", "shape": "C1-O2-C3-C4 178°; O2-C3-C4-C5 -108°; C3-C4-C5-C6 -118°; C3-N10-C11-C12 163°; N10-C11-C12-C13 25°", "delta_e_kcal_per_mol": 1.36}
{"conformer": "4", "shape": "C1-O2-C3-C4 177°; O2-C3-C4-C5 -83°; C3-C4-C5-C6 110°; C3-N10-C11-C12 -172°; N10-C11-C12-C13 -12°", "delta_e_kcal_per_mol": 1.45}

CO/C(Cc1ccco1)=N/CC(C)C

{"conformer": "1", "shape": "C1-O2-C3-C4 178°; O2-C3-C4-C5 -114°; C3-C4-C5-C6 -126°; C3-N10-C11-C12 -103°; N10-C11-C12-C13 175°", "delta_e_kcal_per_mol": 0.00}
{"conformer": "2", "shape": "C1-O2-C3-C4 177°; O2-C3-C4-C5 -94°; C3-C4-C5-C6 -7°; C3-N10-C11-C12 -153°; N10-C11-C12-C13 63°", "delta_e_kcal_per_mol": 0.03}
{"conformer": "3", "shape": "C1-O2-C3-C4 178°; O2-C3-C4-C5 -103°; C3-C4-C5-C6 -7°; C3-N10-C11-C12 124°; N10-C11-C12-C13 171°", "delta_e_kcal_per_mol": 0.14}
{"conformer": "4", "shape": "C1-O2-C3-C4 179°; O2-C3-C4-C5 -98°; C3-C4-C5-C6 1°; C3-N10-C11-C12 -152°; N10-C11-C12-C13 62°", "delta_e_kcal_per_mol": 0.34}
{"conformer": "5", "shape": "C1-O2-C3-C4 -178°; O2-C3-C4-C5 97°; C3-C4-C5-C6 7°; C3-N10-C11-C12 -100°; N10-C11-C12-C13 178°", "delta_e_kcal_per_mol": 0.62}

CO/C(Cc1ccco1)=N\CC(C)C

{"conformer": "1", "shape": "C1-O2-C3-C4 -5°; O2-C3-C4-C5 -75°; C3-C4-C5-C6 -26°; C3-N10-C11-C12 172°; N10-C11-C12-C13 174°", "delta_e_kcal_per_mol": 0.00}
{"conformer": "2", "shape": "C1-O2-C3-C4 -5°; O2-C3-C4-C5 -75°; C3-C4-C5-C6 -28°; C3-N10-C11-C12 174°; N10-C11-C12-C13 -62°", "delta_e_kcal_per_mol": 0.25}
{"conformer": "3", "shape": "C1-O2-C3-C4 -14°; O2-C3-C4-C5 -70°; C3-C4-C5-C6 -25°; C3-N10-C11-C12 86°; N10-C11-C12-C13 60°", "delta_e_kcal_per_mol": 0.31}
{"conformer": "4", "shape": "C1-O2-C3-C4 -7°; O2-C3-C4-C5 -74°; C3-C4-C5-C6 -28°; C3-N10-C11-C12 -88°; N10-C11-C12-C13 177°", "delta_e_kcal_per_mol": 0.78}
{"conformer": "5", "shape": "C1-O2-C3-C4 1°; O2-C3-C4-C5 -63°; C3-C4-C5-C6 140°; C3-N10-C11-C12 -179°; N10-C11-C12-C13 63°", "delta_e_kcal_per_mol": 1.19}

CO/C(Cc1ccco1)=N\C[C@H]1CO1

{"conformer": "1", "shape": "C1-O2-C3-C4 -32°; O2-C3-C4-C5 -60°; C3-C4-C5-C6 -20°; C3-N10-C11-C12 -85°; N10-C11-C12-C13 -26°", "delta_e_kcal_per_mol": 0.00}
{"conformer": "2", "shape": "C1-O2-C3-C4 -9°; O2-C3-C4-C5 -72°; C3-C4-C5-C6 -25°; C3-N10-C11-C12 -175°; N10-C11-C12-C13 98°", "delta_e_kcal_per_mol": 0.31}
{"conformer": "3", "shape": "C1-O2-C3-C4 -2°; O2-C3-C4-C5 -74°; C3-C4-C5-C6 -33°; C3-N10-C11-C12 168°; N10-C11-C12-C13 -152°", "delta_e_kcal_per_mol": 0.47}
{"conformer": "4", "shape": "C1-O2-C3-C4 -38°; O2-C3-C4-C5 -62°; C3-C4-C5-C6 -63°; C3-N10-C11-C12 -85°; N10-C11-C12-C13 -27°", "delta_e_kcal_per_mol": 0.61}
{"conformer": "5", "shape": "C1-O2-C3-C4 3°; O2-C3-C4-C5 75°; C3-C4-C5-C6 31°; C3-N10-C11-C12 83°; N10-C11-C12-C13 88°", "delta_e_kcal_per_mol": 0.91}